Computed conformers (gas phase, atoms numbered as in the SMILES, hydrogens last, ±0.004 eV)

**CC(C)[C@@H](Cl)c1nc(NO)nn1C(=O)c1onnc1C(=O)O**

conformer: shape | ΔE (eV)
1: C1-C2-C4-Cl5 178°; C2-C4-C6-N7 -28°; N7-C8-N9-O10 -155°; C8-N9-O10-H32 -112°; N11-N12-C13-O14 174° | 0.000
2: C1-C2-C4-Cl5 178°; C2-C4-C6-N7 -29°; N7-C8-N9-O10 -154°; C8-N9-O10-H32 -111°; N11-N12-C13-O14 174° | 0.023
3: C1-C2-C4-Cl5 67°; C2-C4-C6-N7 -97°; N7-C8-N9-O10 -154°; C8-N9-O10-H32 -111°; N11-N12-C13-O14 174° | 0.055
4: C1-C2-C4-Cl5 57°; C2-C4-C6-N7 -29°; N7-C8-N9-O10 -52°; C8-N9-O10-H32 111°; N11-N12-C13-O14 -176° | 0.068
5: C1-C2-C4-Cl5 -59°; C2-C4-C6-N7 -96°; N7-C8-N9-O10 50°; C8-N9-O10-H32 -109°; N11-N12-C13-O14 173° | 0.087

**CN(C)N1CCO[C@@H](C=O)C1**

1: C1-N2-N4-C5 153°; O7-C8-C9-O10 164°; N2 on N4 equatorial; C9 on C8 equatorial | 0.000
2: C1-N2-N4-C5 -42°; O7-C8-C9-O10 3°; N2 on N4 equatorial; C9 on C8 equatorial | 0.111
3: C1-N2-N4-C5 152°; O7-C8-C9-O10 4°; N2 on N4 equatorial; C9 on C8 equatorial | 0.118
4: C1-N2-N4-C5 77°; O7-C8-C9-O10 167°; N2 on N4 equatorial; C9 on C8 equatorial | 0.153
5: C1-N2-N4-C5 175°; O7-C8-C9-O10 177°; N2 on N4 axial; C9 on C8 equatorial | 0.225

**C#CC[C@@H](O)CC#CC**

1: C2-C3-C4-O5 176°; C3-C4-O5-H14 172°; C3-C4-C6-C7 -176° | 0.000
2: C2-C3-C4-O5 59°; C3-C4-O5-H14 -53°; C3-C4-C6-C7 63° | 0.002
3: C2-C3-C4-O5 173°; C3-C4-O5-H14 77°; C3-C4-C6-C7 -67° | 0.003
4: C2-C3-C4-O5 -58°; C3-C4-O5-H14 52°; C3-C4-C6-C7 62° | 0.011
5: C2-C3-C4-O5 -67°; C3-C4-O5-H14 171°; C3-C4-C6-C7 -178° | 0.051

19
C#CC[C@@H](O)CC#CC conformer 1, 0.000 eV
C -2.021 1.689 2.934
C -2.131 0.861 2.065
C -2.226 -0.142 1.007
C -0.865 -0.510 0.433
O -1.108 -1.550 -0.495
C -0.189 0.682 -0.244
C 1.067 0.276 -0.872
C 2.079 -0.137 -1.384
C 3.320 -0.592 -2.006
H -1.938 2.415 3.704
H -2.860 0.224 0.198
H -2.688 -1.048 1.397
H -0.219 -0.866 1.243
H -0.283 -1.712 -0.963
H -0.867 1.083 -1.000
H -0.011 1.463 0.495
H 3.265 -1.651 -2.250
H 4.165 -0.441 -1.337
H 3.511 -0.043 -2.926

19
C#CC[C@@H](O)CC#CC conformer 2, 0.002 eV
C -2.240 0.532 -3.130
C -1.402 0.627 -2.269
C -0.352 0.653 -1.254
C 0.203 -0.750 -1.010
O 0.727 -1.306 -2.200
C 1.354 -0.731 -0.014
C 0.938 -0.266 1.307
C 0.560 0.123 2.385
C 0.119 0.592 3.696
H -2.991 0.480 -3.879
H 0.463 1.299 -1.588
H -0.740 1.056 -0.318
H -0.600 -1.381 -0.616
H 0.045 -1.247 -2.875
H 1.760 -1.740 0.052
H 2.145 -0.092 -0.411
H -0.173 -0.244 4.327
H 0.918 1.135 4.198
H -0.735 1.259 3.599

19
C#CC[C@@H](O)CC#CC conformer 3, 0.003 eV
C 1.953 -2.983 0.173
C 1.665 -1.948 -0.374
C 1.328 -0.668 -0.991
C 1.502 0.510 -0.029
O 1.328 1.729 -0.722
C 0.560 0.423 1.174
C -0.835 0.573 0.758
C -1.959 0.725 0.344
C -3.336 0.888 -0.114
H 2.205 -3.903 0.638
H 1.967 -0.493 -1.856
H 0.294 -0.689 -1.342
H 2.529 0.517 0.336
H 0.382 1.846 -0.857
H 0.702 -0.534 1.678
H 0.818 1.215 1.877
H -3.599 0.116 -0.834
H -4.026 0.818 0.725
H -3.476 1.858 -0.587

19
C#CC[C@@H](O)CC#CC conformer 4, 0.011 eV
C -0.996 -2.733 1.645
C -0.113 -1.983 1.310
C 0.949 -1.107 0.818
C 0.907 -0.997 -0.709
O 1.021 -2.269 -1.315
C -0.350 -0.279 -1.206
C -0.431 1.098 -0.723
C -0.459 2.227 -0.297
C -0.513 3.594 0.212
H -1.772 -3.380 1.973
H 0.844 -0.114 1.256
H 1.916 -1.511 1.115
H 1.782 -0.435 -1.033
H 0.362 -2.843 -0.910
H -0.335 -0.296 -2.296
H -1.230 -0.839 -0.882
H 0.059 3.685 1.134
H -0.100 4.294 -0.513
H -1.540 3.887 0.420

**CS(=O)(=O)c1cnsc1[N+](=O)[O-]**

1: C1-S2-C5-C6 113°; S8-C9-N10-O11 -161° | 0.000
2: C1-S2-C5-C6 3°; S8-C9-N10-O11 176° | 0.195

16
CS(=O)(=O)c1cnsc1[N+](=O)[O-] conformer 1, 0.000 eV
C -1.903 1.033 0.232
S -1.292 -0.447 -0.498
O -1.188 -0.274 -1.910
O -2.025 -1.546 0.051
C 0.346 -0.631 0.162
C 0.654 -1.701 1.041
N 1.920 -1.827 1.391
S 2.827 -0.677 0.665
C 1.509 0.040 -0.131
N 1.720 1.204 -0.961
O 0.754 1.896 -1.232
O 2.876 1.413 -1.304
H -2.920 1.134 -0.142
H -1.906 0.913 1.312
H -1.289 1.867 -0.089
H -0.083 -2.397 1.412

16
CS(=O)(=O)c1cnsc1[N+](=O)[O-] conformer 2, 0.195 eV
C -0.043 2.326 0.543
S 0.683 0.748 0.853
O 0.303 0.351 2.170
O 2.052 0.813 0.456
C -0.177 -0.301 -0.300
C -1.141 0.136 -1.246
N -1.683 -0.796 -2.008
S -1.072 -2.263 -1.635
C -0.044 -1.663 -0.425
N 0.809 -2.573 0.304
O 1.583 -2.102 1.112
O 0.670 -3.760 0.026
H 0.172 2.645 -0.473
H -1.108 2.295 0.754
H 0.457 2.984 1.251
H -1.459 1.158 -1.381